Calculated conformers (gas phase, atoms numbered as in the SMILES, hydrogens last, machine-learned potential, ±0.1 kcal/mol):

C=C(/C=C\[SiH3])CO

| conformer | shape | relative energy (kcal/mol) |
| --- | --- | --- |
| 1 | C1-C2-C3-C4 179°; C1-C2-C6-O7 -125°; C2-C6-O7-H17 51° | 0.00 |
| 2 | C1-C2-C3-C4 41°; C1-C2-C6-O7 -125°; C2-C6-O7-H17 55° | 0.95 |
| 3 | C1-C2-C3-C4 180°; C1-C2-C6-O7 0°; C2-C6-O7-H17 -179° | 1.59 |
| 4 | C1-C2-C3-C4 44°; C1-C2-C6-O7 4°; C2-C6-O7-H17 -175° | 1.71 |
| 5 | C1-C2-C3-C4 -48°; C1-C2-C6-O7 116°; C2-C6-O7-H17 51° | 1.75 |

C=C(/C=C/[SiH3])COC

| conformer | shape | relative energy (kcal/mol) |
| --- | --- | --- |
| 1 | C1-C2-C3-C4 180°; C1-C2-C6-O7 0°; C2-C6-O7-C8 180° | 0.00 |
| 2 | C1-C2-C3-C4 -180°; C1-C2-C6-O7 121°; C2-C6-O7-C8 -66° | 0.03 |
| 3 | C1-C2-C3-C4 -178°; C1-C2-C6-O7 -9°; C2-C6-O7-C8 -83° | 0.69 |
| 4 | C1-C2-C3-C4 -179°; C1-C2-C6-O7 -114°; C2-C6-O7-C8 -178° | 0.78 |

C=C(/C=C\[SiH3])COC

| conformer | shape | relative energy (kcal/mol) |
| --- | --- | --- |
| 1 | C1-C2-C3-C4 -180°; C1-C2-C6-O7 131°; C2-C6-O7-C8 -63° | 0.00 |
| 2 | C1-C2-C3-C4 180°; C1-C2-C6-O7 128°; C2-C6-O7-C8 -175° | 0.24 |
| 3 | C1-C2-C3-C4 41°; C1-C2-C6-O7 -131°; C2-C6-O7-C8 66° | 1.28 |
| 4 | C1-C2-C3-C4 180°; C1-C2-C6-O7 0°; C2-C6-O7-C8 -180° | 1.84 |
| 5 | C1-C2-C3-C4 44°; C1-C2-C6-O7 4°; C2-C6-O7-C8 -179° | 2.03 |

C=C(/C=C/[SiH3])NC(C)=O

| conformer | shape | relative energy (kcal/mol) |
| --- | --- | --- |
| 1 | C1-C2-C3-C4 -180°; C1-C2-N6-C7 0°; C2-N6-C7-C8 178° | 0.00 |
| 2 | C1-C2-C3-C4 -172°; C1-C2-N6-C7 41°; C2-N6-C7-C8 4° | 2.03 |
| 3 | C1-C2-C3-C4 -35°; C1-C2-N6-C7 -3°; C2-N6-C7-C8 177° | 2.54 |
| 4 | C1-C2-C3-C4 35°; C1-C2-N6-C7 -152°; C2-N6-C7-C8 177° | 3.18 |
| 5 | C1-C2-C3-C4 35°; C1-C2-N6-C7 34°; C2-N6-C7-C8 5° | 4.56 |

C=C(/C=C\[SiH3])NC(C)=O

| conformer | shape | relative energy (kcal/mol) |
| --- | --- | --- |
| 1 | C1-C2-C3-C4 45°; C1-C2-N6-C7 5°; C2-N6-C7-C8 -177° | 0.00 |
| 2 | C1-C2-C3-C4 46°; C1-C2-N6-C7 8°; C2-N6-C7-C8 176° | 0.03 |
| 3 | C1-C2-C3-C4 42°; C1-C2-N6-C7 -155°; C2-N6-C7-C8 174° | 0.81 |
| 4 | C1-C2-C3-C4 45°; C1-C2-N6-C7 -136°; C2-N6-C7-C8 -5° | 1.82 |
| 5 | C1-C2-C3-C4 44°; C1-C2-N6-C7 33°; C2-N6-C7-C8 4° | 2.03 |

C=C(/C=C/[SiH3])OC(C)=O

| conformer | shape | relative energy (kcal/mol) |
| --- | --- | --- |
| 1 | C1-C2-C3-C4 -179°; C1-C2-O6-C7 41°; C2-O6-C7-C8 179° | 0.00 |
| 2 | C1-C2-C3-C4 23°; C1-C2-O6-C7 -124°; C2-O6-C7-C8 -176° | 1.86 |
| 3 | C1-C2-C3-C4 27°; C1-C2-O6-C7 41°; C2-O6-C7-C8 -180° | 2.84 |
| 4 | C1-C2-C3-C4 176°; C1-C2-O6-C7 99°; C2-O6-C7-C8 -7° | 2.99 |
| 5 | C1-C2-C3-C4 -28°; C1-C2-O6-C7 41°; C2-O6-C7-C8 179° | 3.03 |